A relaxed molecule, calculated positions (Å). Atoms in the order of the SMILES, hydrogens last

Positions:
C1 2.272 -0.233 2.691
C2 1.588 -0.540 1.590
C3 1.511 -1.941 1.053
C4 0.132 -2.541 1.132
O5 -0.139 -3.625 1.537
O6 -0.937 -1.688 0.785
C7 -0.893 -0.979 -0.365
O8 -0.096 -1.145 -1.244
C9 -2.040 0.012 -0.400
N10 -1.840 1.024 -1.399
C11 -0.786 1.878 -1.239
C12 -0.457 2.746 -2.422
O13 -0.162 1.916 -0.193
H14 2.321 0.786 3.047
H15 2.802 -0.988 3.255
H16 1.073 0.240 1.041
H17 2.162 -2.611 1.609
H18 1.805 -1.958 0.003
H19 -2.959 -0.535 -0.604
H20 -2.128 0.468 0.583
H21 -2.167 0.849 -2.332
H22 -0.124 3.716 -2.066
H23 -1.301 2.868 -3.097
H24 0.365 2.282 -2.966

Bonds of each atom but hydrogen, with their lengths:
C1: C2 1.332, H14 1.081, H15 1.081
C2: C1 1.332, C3 1.502, H16 1.084
C3: C2 1.502, C4 1.506, H17 1.087, H18 1.091
C4: C3 1.506, O5 1.188, O6 1.411
O5: C4 1.188
O6: C4 1.411, C7 1.352
C7: O6 1.352, O8 1.198, C9 1.516
O8: C7 1.198
C9: C7 1.516, N10 1.436, H19 1.089, H20 1.087
N10: C9 1.436, C11 1.366, H21 1.004
C11: N10 1.366, C12 1.504, O13 1.219
C12: C11 1.504, H22 1.086, H23 1.088, H24 1.089
O13: C11 1.219

Double bonds: C1=C2, C4=O5, C7=O8, C11=O13

SMILES: C=CCC(=O)OC(=O)CNC(C)=O